# Reaction enthalpies from bond strengths, computed (gas phase, 298.15 K, bond dissociation enthalpies in kJ/mol, from a machine-learned potential, ±1.9 kJ/mol)

O=C(OCS)C(O)S + [H][H] → S + O=C(CO)OCS
Broken: S-C in O=C(OCS)C(O)S 245, H-H in [H][H] 435
Formed: S-H in S 380, C-H in O=C(CO)OCS 353
ΔH = 680 - 733 = -53 kJ/mol